Calculated positions (bohr), a relaxed molecule. Atoms in the order of the SMILES, hydrogens last

N#C[C@@H]1COC(=O)[C@H]1CC(=O)O:

{"atoms": ["N", "C", "C", "C", "O", "C", "O", "C", "C", "C", "O", "O", "H", "H", "H", "H", "H", "H", "H"],
 "positions": [[-3.397, -1.772, -5.458], [-1.795, -1.293, -4.051], [0.197, -0.718, -2.238], [2.493, -2.478, -2.473], [3.635, -2.474, -0.02], [1.948, -1.748, 1.759], [2.432, -1.654, 3.958], [-0.576, -1.165, 0.514], [-2.016, 0.909, 1.86], [-0.546, 3.336, 2.05], [1.461, 3.746, 1.058], [-1.763, 5.044, 3.473], [0.798, 1.232, -2.478], [1.918, -4.397, -2.947], [3.886, -1.812, -3.822], [-1.68, -2.908, 0.616], [-2.473, 0.306, 3.775], [-3.804, 1.304, 0.913], [-0.716, 6.537, 3.514]]}

Bonds of each atom but hydrogen, with their lengths:
N1: C2 2.185
C2: N1 2.185, C3 2.754
C3: C2 2.754, C4 2.902, C8 2.893, H13 2.055
C4: C3 2.902, O5 2.706, H14 2.059, H15 2.050
O5: C4 2.706, C6 2.557
C6: O5 2.557, O7 2.254, C8 2.874
O7: C6 2.254
C8: C3 2.893, C6 2.874, C9 2.861, H16 2.066
C9: C8 2.861, C10 2.844, H17 2.059, H18 2.061
C10: C9 2.844, O11 2.276, O12 2.534
O11: C10 2.276
O12: C10 2.534, H19 1.824